Enthalpies of homolysis (calculated, isolated molecules, 298.15 K, some bonds left out, ±0.02 eV)

COC(=O)C1(O)CCC1:

| bond | radicals formed | enthalpy of homolysis (eV) |
| --- | --- | --- |
| O-H | COC(=O)C1([O])CCC1 + hydrogen atom ([H]) | 4.658 |
| C-H | COC(=O)C1(O)C[CH]C1 + hydrogen atom ([H]) | 4.466 |
| C-H | COC(=O)C1(O)[CH]CC1 + hydrogen atom ([H]) | 4.395 |
| C-O | methoxy radical (C[O]) + O=[C]C1(O)CCC1 | 4.383 |
| C-O | COC(=O)[C]1CCC1 + hydroxyl radical ([OH]) | 4.025 |
| C-C | CO[C]=O + O[C]1CCC1 | 4.002 |
| C-O | methyl radical ([CH3]) + [O]C(=O)C1(O)CCC1 | 3.883 |

CC(C)(C)C1CCCO1:

| bond | radicals formed | enthalpy of homolysis (eV) |
| --- | --- | --- |
| C-H | [CH2]C(C)(C)C1CCCO1 + hydrogen atom ([H]) | 4.425 |
| C-H | CC(C)(C)C1C[CH]CO1 + hydrogen atom ([H]) | 4.248 |
| C-H | CC(C)(C)C1[CH]CCO1 + hydrogen atom ([H]) | 4.228 |
| C-H | CC(C)(C)C1CC[CH]O1 + hydrogen atom ([H]) | 4.047 |
| C-H | CC(C)(C)[C]1CCCO1 + hydrogen atom ([H]) | 4.026 |
| C-C | methyl radical ([CH3]) + C[C](C)C1CCCO1 | 3.803 |
| C-C | tert-butyl radical (C[C](C)C) + [CH]1CCCO1 | 3.584 |